Calculated reaction thermochemistry (gas phase, 298.15 K, from a machine-learned potential, ±3 kJ/mol)

reaction,type,ΔH (kJ/mol),Gibbs energy of reaction (kJ/mol)
Fc1ccc(S)s1 + ClCl = Fc1sc(S)cc1Cl + Cl,chlorination of the aromatic ring,-106,-105
CN=C(C#N)Cc1ccc(Cl)cc1 + ClCl = CN=C(C#N)Cc1ccc(Cl)cc1Cl + Cl,chlorination of the aromatic ring,-119,-115
SC1CCC(Cl)C(Br)C1 + N = NC1CC(S)CCC1Cl + Br,exchange of bromine for amino,14,16